Interaction energies, computed (isolated molecules, molecules kept rigid in the shapes that they have in contact, zero with the same shapes far apart, ±0.004 eV)

N=CS and dimethyl ether, COC, S···O

distance (Å)	energy (eV)
3.03	-0.172
3.23	-0.262
3.43	-0.283
3.63	-0.270
3.83	-0.242
4.13	-0.192
4.43	-0.148
4.93	-0.092
5.43	-0.058
6.43	-0.025
7.43	-0.012
9.43	-0.004

tetramethylammonium, C[N+](C)(C)C and benzene, c1ccccc1, C···C

distance (Å)	energy (eV)
3.24	-0.270
3.44	-0.391
3.64	-0.419
3.84	-0.403
4.04	-0.367
4.34	-0.305
4.64	-0.250
5.14	-0.180
5.64	-0.134
6.64	-0.078
7.64	-0.047
9.64	-0.022